Bond dissociation enthalpies of CC(=O)NC(O)C(=O)CC(C)C, calculated (isolated molecules, 298.15 K, from a machine-learned potential, ±0.5 kcal/mol):

| bond | radicals formed | bond dissociation enthalpy (kcal/mol) |
| --- | --- | --- |
| N-H | CC(=O)[N]C(O)C(=O)CC(C)C + [H] (hydrogen atom) | 111.7 |
| O-H | CC(=O)NC([O])C(=O)CC(C)C + [H] (hydrogen atom) | 105.6 |
| C-H | [CH2]C(C)CC(=O)C(O)NC(C)=O + [H] (hydrogen atom) | 102.0 |
| C-H | [CH2]C(=O)NC(O)C(=O)CC(C)C + [H] (hydrogen atom) | 98.5 |
| C-H | C[C](C)CC(=O)C(O)NC(C)=O + [H] (hydrogen atom) | 97.0 |
| C-N | C[C]=O (acetyl radical) + CC(C)CC(=O)C([NH])O | 96.8 |
| C-H | CC(=O)NC(O)C(=O)[CH]C(C)C + [H] (hydrogen atom) | 91.5 |
| C-C | [CH3] (methyl radical) + CC(C)CC(=O)C(O)N[C]=O | 90.9 |
| C-C | CC(=O)NC(O)[C]=O + [CH2]C(C)C | 89.7 |
| C-C | C[CH]CC(=O)C(O)NC(C)=O + [CH3] (methyl radical) | 88.8 |
| C-C | [CH2]C(=O)C(O)NC(C)=O + C[CH]C (isopropyl radical) | 82.2 |
| C-N | CC([NH])=O + CC(C)CC(=O)[CH]O | 81.9 |
| C-O | CC(=O)N[CH]C(=O)CC(C)C + [OH] (hydroxyl radical) | 81.3 |
| C-C | CC(=O)N[CH]O + CC(C)C[C]=O | 78.8 |
| C-H | CC(=O)N[C](O)C(=O)CC(C)C + [H] (hydrogen atom) | 75.5 |